Bond lengths and angles, calculated (isolated molecules, atoms numbered as in the SMILES, hydrogens last):

CC(C)(C)C=C=CCC1CCC1

bond	length (Å)
C1-C2	1.530
C2-C3	1.530
C2-C4	1.523
C2-C5	1.514
C5=C6	1.308
C6=C7	1.310
C7-C8	1.507
C8-C9	1.511
C9-C10	1.546
C10-C11	1.544
C11-C12	1.545
C12-C9	1.545
C1-H13	1.090
C1-H14	1.091
C1-H15	1.091
C3-H16	1.091
C3-H17	1.090
C3-H18	1.091
C4-H19	1.091
C4-H20	1.090
C4-H21	1.090
C5-H22	1.087
C7-H23	1.085
C8-H24	1.095
C8-H25	1.095
C9-H26	1.093
C10-H27	1.087
C10-H28	1.091
C11-H29	1.088
C11-H30	1.089
C12-H31	1.091
C12-H32	1.088

angle	value (degrees)
C1-C2-C3	109.3
C1-C2-C4	109.7
C1-C2-C5	108.1
C3-C2-C4	109.7
C3-C2-C5	108.5
C4-C2-C5	111.4
C2-C5-C6	125.5
C5-C6-C7	178.6
C6-C7-C8	124.3
C7-C8-C9	114.2
C8-C9-C10	119.2
C8-C9-C12	118.2
C10-C9-C12	88.1
C9-C10-C11	88.3

CC(C)(C)C=C=CCCF

bond	length (Å)
C1-C2	1.523
C2-C3	1.529
C2-C4	1.531
C2-C5	1.515
C5=C6	1.308
C6=C7	1.309
C7-C8	1.508
C8-C9	1.507
C9-F10	1.391
C1-H11	1.090
C1-H12	1.089
C1-H13	1.091
C3-H14	1.091
C3-H15	1.090
C3-H16	1.091
C4-H17	1.090
C4-H18	1.091
C4-H19	1.091
C5-H20	1.087
C7-H21	1.084
C8-H22	1.094
C8-H23	1.092
C9-H24	1.090
C9-H25	1.089

angle	value (degrees)
C1-C2-C3	109.9
C1-C2-C4	109.7
C1-C2-C5	111.3
C3-C2-C4	109.5
C3-C2-C5	108.5
C4-C2-C5	107.9
C2-C5-C6	125.4
C5-C6-C7	177.6
C6-C7-C8	124.1
C7-C8-C9	114.2
C8-C9-F10	110.1

CC(C)(C)C=C=CCc1ccccc1

bond	length (Å)
C1-C2	1.529
C2-C3	1.531
C2-C4	1.523
C2-C5	1.514
C5=C6	1.308
C6=C7	1.309
C7-C8	1.515
C8-C9	1.502
C9:C10	1.394
C10:C11	1.391
C11:C12	1.390
C12:C13	1.391
C13:C14	1.390
C14:C9	1.394
C1-H15	1.090
C1-H16	1.091
C1-H17	1.091
C3-H18	1.091
C3-H19	1.091
C3-H20	1.091
C4-H21	1.091
C4-H22	1.090
C4-H23	1.090
C5-H24	1.087
C7-H25	1.085
C8-H26	1.093
C8-H27	1.092
C10-H28	1.083
C11-H29	1.081
C12-H30	1.081
C13-H31	1.081
C14-H32	1.083

angle	value (degrees)
C1-C2-C3	109.5
C1-C2-C4	109.9
C1-C2-C5	108.8
C3-C2-C4	109.6
C3-C2-C5	107.6
C4-C2-C5	111.3
C2-C5-C6	125.5
C5-C6-C7	176.7
C6-C7-C8	123.6
C7-C8-C9	112.9
C8-C9-C10	120.6
C8-C9-C14	120.6
C10-C9-C14	118.7
C9-C10-C11	120.8

CC(C)(C)C=C=CCc1ccncc1

bond	length (Å)
C1-C2	1.529
C2-C3	1.531
C2-C4	1.523
C2-C5	1.514
C5=C6	1.307
C6=C7	1.309
C7-C8	1.515
C8-C9	1.499
C9:C10	1.391
C10:C11	1.390
C11:N12	1.335
N12:C13	1.336
C13:C14	1.388
C14:C9	1.392
C1-H15	1.090
C1-H16	1.091
C1-H17	1.091
C3-H18	1.091
C3-H19	1.091
C3-H20	1.091
C4-H21	1.091
C4-H22	1.090
C4-H23	1.090
C5-H24	1.087
C7-H25	1.084
C8-H26	1.092
C8-H27	1.093
C10-H28	1.082
C11-H29	1.083
C13-H30	1.083
C14-H31	1.082

angle	value (degrees)
C1-C2-C3	109.5
C1-C2-C4	109.8
C1-C2-C5	108.6
C3-C2-C4	109.6
C3-C2-C5	107.8
C4-C2-C5	111.4
C2-C5-C6	125.5
C5-C6-C7	176.7
C6-C7-C8	123.7
C7-C8-C9	112.5
C8-C9-C10	121.5
C8-C9-C14	121.3
C10-C9-C14	117.1
C9-C10-C11	119.4